**Computed geometry and vibrations (isolated molecules, Å, at the energy minimum)**

NCCNS(=O)(=O)CCO, C4H12N2O3S

Vibrational wavenumbers, cm⁻¹: 41, 63, 70, 133, 183, 196, 223, 269, 272, 322, 348, 422, 470, 483, 541, 559, 564, 717, 734, 822, 859, 890, 935, 951, 988, 1015, 1048, 1101, 1106, 1133, 1175, 1197, 1205, 1232, 1276, 1333, 1337, 1367, 1386, 1403, 1424, 1435, 1441, 1466, 1513, 1516, 1521, 1663, 3020, 3040, 3043, 3067, 3088, 3104, 3110, 3130, 3471, 3516, 3606, 3735
Zero-point energy: 116.2 kcal/mol
Entropy at 298.15 K (vibrations below 60 cm^-1 counted as 60): 442.1 J/(mol K)
Rotational constants (GHz): 1.508, 0.830, 0.650

22
C4H12N2O3S
H 1.4956 0.6019 1.4835
H 0.9063 -1.2455 -0.1377
C 0.2286 -0.9670 2.2532
H -1.6161 -0.4587 -0.5457
H 0.2625 -0.5804 3.2755
H -0.2334 0.9618 1.4222
H -2.4798 1.3534 -2.4950
S 0.9337 0.6276 -1.3000
N 0.4208 -0.3524 -0.0723
C -1.7177 0.7052 -2.0671
O 1.9213 1.5485 -0.8288
H -0.7775 -1.3467 2.0761
C -0.5236 1.5630 -1.6732
H 0.8764 -2.9055 2.4445
H -0.7489 2.1809 -0.8046
C 0.5088 0.1743 1.2935
O -2.3133 0.0643 -0.9593
H -1.4121 -0.0129 -2.8319
O 1.2160 -0.2451 -2.3959
H -0.2081 2.2100 -2.4926
N 1.1727 -2.0516 1.9949
H 2.0879 -1.8250 2.3609

NCCNS(=O)(=O)CCc1ccccc1, C10H16N2O2S

Vibrational wavenumbers, cm⁻¹: 22, 40, 44, 70, 84, 119, 158, 181, 223, 244, 258, 288, 312, 342, 392, 412, 438, 463, 498, 528, 542, 581, 628, 648, 710, 736, 761, 773, 816, 861, 875, 905, 924, 942, 955, 989, 994, 1005, 1010, 1018, 1039, 1052, 1099, 1104, 1148, 1160, 1173, 1183, 1192, 1200, 1234, 1241, 1278, 1319, 1333, 1342, 1361, 1371, 1387, 1391, 1427, 1446, 1455, 1481, 1492, 1508, 1514, 1534, 1632, 1654, 1661, 3009, 3022, 3041, 3066, 3100, 3104, 3127, 3142, 3166, 3173, 3184, 3194, 3205, 3510, 3542, 3599
Zero-point energy: 163.5 kcal/mol
Entropy at 298.15 K (vibrations below 60 cm^-1 counted as 60): 515.7 J/(mol K)
Rotational constants (GHz): 0.704, 0.472, 0.347

31
C10H16N2O2S
C -0.8280 -2.2337 0.6352
C 1.0466 1.1382 -0.9131
O -2.0212 2.0147 2.4907
H 0.6614 -0.9096 1.4467
H 0.9726 3.2642 -0.8528
N -1.1555 0.0790 1.1906
H -2.4766 -2.9306 1.6343
H -0.2297 -3.1231 0.8559
O 0.3896 1.3848 2.6105
C 0.8462 2.4283 -0.1612
H -0.5801 -1.3944 2.6024
C 0.2633 0.8307 -2.0274
C 1.4613 -1.2367 -2.3432
S -0.8300 1.5192 1.8722
C 2.0414 0.2422 -0.5304
H -2.1497 -0.1023 1.1228
C 0.4655 -0.3459 -2.7366
C -0.3990 -1.1132 1.5608
H -2.6217 -3.0220 0.0199
C 2.2500 -0.9386 -1.2392
H -0.6127 3.5975 0.9238
H 3.0293 -1.6209 -0.9292
C -0.5199 2.5999 0.4945
H 2.6545 0.4717 0.3318
H -1.3448 2.4499 -0.2013
N -2.2702 -2.4455 0.7707
H -0.6202 -1.9347 -0.3917
H -0.5090 1.5199 -2.3465
H 1.6224 -2.1506 -2.8975
H -0.1482 -0.5663 -3.5989
H 1.6125 2.5280 0.6065

NCCNS(=O)(=O)CO, C3H10N2O3S

Vibrational wavenumbers, cm⁻¹: 76, 115, 169, 198, 209, 248, 279, 296, 346, 357, 422, 457, 502, 558, 621, 758, 794, 851, 878, 904, 960, 963, 1067, 1087, 1142, 1152, 1182, 1213, 1234, 1295, 1337, 1349, 1372, 1412, 1430, 1464, 1476, 1478, 1497, 1528, 1655, 3021, 3039, 3048, 3092, 3113, 3122, 3435, 3501, 3585, 3593
Zero-point energy: 98.5 kcal/mol
Entropy at 298.15 K (vibrations below 60 cm^-1 counted as 60): 402.2 J/(mol K)
Rotational constants (GHz): 2.127, 1.178, 0.942

19
C3H10N2O3S
H -1.6338 -0.0304 -1.5201
O -0.1317 -0.3596 2.0564
N 1.3597 -1.4969 -0.0037
C 0.4483 0.2290 -1.5083
O -0.3152 2.1902 0.3990
N -0.8699 0.1228 -0.8793
H -2.1479 -0.5601 1.5602
O -2.6971 1.5531 -0.0052
H 2.5092 -0.1150 -1.1778
H 0.1694 -0.9476 1.3326
H 0.6389 1.2376 -1.8764
H -1.6787 0.8470 2.5511
H 0.4192 -0.4435 -2.3668
C -1.3667 0.1803 1.7486
H 1.6659 0.5455 0.2239
C 1.5884 -0.1729 -0.5905
H 2.1796 -1.7932 0.5096
H 1.2009 -2.1873 -0.7265
S -1.3386 1.2009 0.2733